# Electron affinities of radicals, calculated (isolated molecules, 298.15 K, from a machine-learned potential, ±0.02 eV)

{"radical": "C=Cc1nc([O])cs1", "anion": "C=Cc1nc([O-])cs1", "electron_affinity_ev": 2.286}